Electron affinities of radicals (computed, gas phase, 298.15 K, ±0.5 kcal/mol)

radical: anion; electron affinity (kcal/mol)
COC(=O)c1cscc1C[NH]: COC(=O)c1cscc1C[NH-]; 23.7
COC(=O)c1cscc1[NH]: COC(=O)c1cscc1[NH-]; 38.0
[CH2]C(=O)Nc1cscc1C(=O)OC: [CH2-]C(=O)Nc1cscc1C(=O)OC; 42.3
COC(=O)c1cscc1[O]: COC(=O)c1cscc1[O-]; 54.3
COC(=O)c1cscc1[S]: COC(=O)c1cscc1[S-]; 56.6
COC(=O)c1cscc1[N]C(C)=O: COC(=O)c1cscc1[N-]C(C)=O; 64.7